# Computed reaction enthalpies from bond strengths (gas phase, 298.15 K, bond dissociation enthalpies in kJ/mol, ±1.9 kJ/mol)

C=CC1COC(Br)C1 + hydrogen ([H][H]) -> hydrogen bromide (Br) + C=CC1CCOC1: ΔH -29.6 kJ/mol
  broken: Br-C in C=CC1COC(Br)C1 290.6, H-H in hydrogen ([H][H]) 435.4
  formed: Br-H in hydrogen bromide (Br) 364.7, C-H in C=CC1CCOC1 390.9